Reaction enthalpies from bond strengths (calculated, isolated molecules, 298.15 K, bond dissociation enthalpies in kcal/mol, machine-learned potential, ±0.6 kcal/mol):

CC(=O)Oc1cnc(CO)nc1 + water (O) → OCO + CC(=O)Oc1cncnc1
Broken: C-C in CC(=O)Oc1cnc(CO)nc1 100.7, O-H in water (O) 118.6
Formed: C-O in OCO 98.7, C-H in CC(=O)Oc1cncnc1 109.8
ΔH = 219.3 - 208.5 = 10.8 kcal/mol